Isomers (computed, isolated molecules, 298.15 K)

C5H10Si (±0.7 kJ/mol)

| isomer | enthalpy above the lowest of these (kJ/mol) |
| --- | --- |
| C=C([SiH3])/C=C/C | 0.0 |
| C=C([SiH3])/C=C\C | 16.5 |

C13H12N2OS (±3 kJ/mol)

| isomer | enthalpy above the lowest of these (kJ/mol) |
| --- | --- |
| Oc1ccc(C[C@H]2Cc3nccnc3S2)cc1 | 0.0 |
| N#Cc1ccc([C@](N)(O)Cc2cccs2)cc1 | 6.5 |
| CSc1cc(Cc2ccccc2)nc(C=O)n1 | 20.3 |
| N#C[C@](O)(Cc1cccs1)c1ccc(N)cc1 | 32.0 |
| N#C[C@](N)(Cc1cccs1)Oc1ccccc1 | 71.3 |
| O/N=C/c1ccc(SCc2ccccn2)cc1 | 155.5 |
| C(=N\OCSc1ccccc1)/c1ccccn1 | 196.6 |
| C#Cc1cnsc1OCc1ccc(NC)cc1 | 249.2 |

C14H22N4OS (±1.3 kJ/mol)

| isomer | enthalpy above the lowest of these (kJ/mol) |
| --- | --- |
| NN(C/C(=C\N1CCCCC1)OCS)c1cccnc1 | 0.0 |
| NN(C/C(=C/N1CCCCC1)OCS)c1cccnc1 | 13.3 |

C14H18N2O2 (±1.2 kJ/mol)

| isomer | enthalpy above the lowest of these (kJ/mol) |
| --- | --- |
| O=C(Oc1ccccc1)N1C[C@H]2CCCC[C@H]2N1 | 0.0 |
| O=C(Oc1ccccc1)N1C[C@H]2CCCC[C@@H]2N1 | 3.7 |

C9H8O (±1.9 kJ/mol)

| isomer | enthalpy above the lowest of these (kJ/mol) |
| --- | --- |
| CC(=C=O)c1ccccc1 | 0.0 |
| O=Cc1ccc2c(c1)CC2 | 39.8 |
| C#Cc1ccc(OC)cc1 ((4-methoxyphenyl)acetylene) | 128.6 |
| C#C/C=C/C=C/C=C/C=O | 237.6 |

C12H12O (±2 kJ/mol)

| isomer | enthalpy above the lowest of these (kJ/mol) |
| --- | --- |
| Cc1cocc1Cc1ccccc1 | 0.0 |
| C=C/C=C/C(=O)c1ccc(C)cc1 | 33.0 |
| C=C/C=C/C(=O)Cc1ccccc1 | 46.3 |
| C#CCc1cccc(C[C@H]2CO2)c1 | 231.5 |
| Cc1ccc(C2=C[C@H]2[C@@H]2CO2)cc1 | 274.5 |

C6H10ClN3O (±2 kJ/mol)

| isomer | enthalpy above the lowest of these (kJ/mol) |
| --- | --- |
| N#CCCNC(=O)[C@H](N)CCl | 0.0 |
| N#CC[C@H](N)C(=O)NCCCl | 1.1 |
| CCOCCc1nc(Cl)n[nH]1 | 88.1 |
| CC(C)(C)[C@H](Cl)c1nnon1 | 259.1 |

C17H14N6O (±4 kJ/mol)

| isomer | enthalpy above the lowest of these (kJ/mol) |
| --- | --- |
| NC(=O)c1cccc2cc(CNc3nc4cnncc4[nH]3)ccc12 | 0.0 |
| CCOc1cc2nc(/C=C\c3nccc4ncncc34)[nH]c2cn1 | 39.4 |
| c1cc2nc(CCOCc3cnc4ncncc4c3)ncc2cn1 | 64.8 |